## Proton affinities (calculated, isolated molecules, 298.15 K, ±2 kJ/mol)

### OCc1cccc2ccc(Cl)cc12

ion formed,atom,proton affinity (kJ/mol)
[OH2+]Cc1cccc2ccc(Cl)cc12,O,800

### CSc1nc([Si](C)(C)CNO)c(SC)[nH]1

ion formed,atom,proton affinity (kJ/mol)
CSc1[nH]c(SC)c([Si](C)(C)CNO)[nH+]1,N,1004
CSc1nc([Si](C)(C)C[NH2+]O)c(SC)[nH]1,N,992
CSc1[nH]c([SH+]C)nc1[Si](C)(C)CNO,S,817

### CC(C=NO)Oc1cccc2nnccc12

ion formed,atom,proton affinity (kJ/mol)
CC(C=NO)Oc1cccc2[nH+]nccc12,N,962
CC(C=NO)Oc1cccc2n[nH+]ccc12,N,962
CC(C=[NH+]O)Oc1cccc2nnccc12,N,841
CC(C=NO)[OH+]c1cccc2nnccc12,O,798
CC(C=N[OH2+])Oc1cccc2nnccc12,O,744

### O=C(NC(CO)[N+](=O)[O-])c1ccccc1

ion formed,atom,proton affinity (kJ/mol)
O=[N+]([O-])C(CO)NC(=[OH+])c1ccccc1,O,880

### CNC(=O)COS(=O)(=O)O

ion formed,atom,proton affinity (kJ/mol)
CNC(=[OH+])COS(=O)(=O)O,O,857

### O=C(NC(F)Cl)c1ccccc1

ion formed,atom,proton affinity (kJ/mol)
[OH+]=C(NC(F)Cl)c1ccccc1,O,856